Acidities (calculated, gas phase, 298.15 K, from a machine-learned potential, ±0.5 kcal/mol):

**Nc1nc(Br)co1**

ion formed        atom  deprotonation enthalpy (kcal/mol)
[NH-]c1nc(Br)co1  N     348.6

**Nc1nc(C(=O)O)co1**

ion formed            atom  deprotonation enthalpy (kcal/mol)
[NH-]c1nc(C(=O)O)co1  N     340.4
Nc1nc(C(=O)[O-])co1   O     343.3

**Nc1nc(C2CC2)co1**

ion formed           atom  deprotonation enthalpy (kcal/mol)
[NH-]c1nc(C2CC2)co1  N     357.8

**Nc1nc(C=O)co1**

ion formed         atom  deprotonation enthalpy (kcal/mol)
[NH-]c1nc(C=O)co1  N     346.9

**Nc1nc(CO)co1**

ion formed        atom  deprotonation enthalpy (kcal/mol)
[NH-]c1nc(CO)co1  N     351.4
Nc1nc(C[O-])co1   O     372.7

**Nc1nc(Cl)co1**

ion formed        atom  deprotonation enthalpy (kcal/mol)
[NH-]c1nc(Cl)co1  N     349.3

**Nc1nc(O)co1**

ion formed       atom  deprotonation enthalpy (kcal/mol)
Nc1nc([O-])co1   O     351.8
[NH-]c1nc(O)co1  N     353.9

**Nc1nc([N+](=O)[O-])co1**

ion formed                  atom  deprotonation enthalpy (kcal/mol)
[NH-]c1nc([N+](=O)[O-])co1  N     339.5

**Nc1ncco1**

ion formed    atom  deprotonation enthalpy (kcal/mol)
[NH-]c1ncco1  N     359.1

**O=C(O)c1coc(F)n1**

ion formed           atom  deprotonation enthalpy (kcal/mol)
O=C([O-])c1coc(F)n1  O     335.1

**O=C(O)c1coc(S)n1**

ion formed           atom  deprotonation enthalpy (kcal/mol)
O=C(O)c1coc([S-])n1  S     315.9
O=C([O-])c1coc(S)n1  O     337.7